# Bond strengths of C#Cc1cccnc1ON=O, computed (gas phase, 298.15 K, machine-learned potential, ±0.02 eV)

bond	radicals formed	bond dissociation enthalpy (eV)
C-C	[C]#C + O=NOc1[c]cccn1	6.084
C-H	[C]#Cc1cccnc1ON=O + [H] (hydrogen atom)	5.700
C-H	C#Cc1c[c]cnc1ON=O + [H] (hydrogen atom)	4.964
C-H	C#Cc1[c]ccnc1ON=O + [H] (hydrogen atom)	4.934
C-H	C#Cc1cc[c]nc1ON=O + [H] (hydrogen atom)	4.702
C-O	C#Cc1[c]nccc1 + [O]N=O	3.105
N-O	C#Cc1cccnc1[O] + [N]=O	0.981